# Computed bonds broken and formed (isolated molecules, 298.15 K, bond dissociation enthalpies in kcal/mol, ±0.6 kcal/mol)

COC(=O)c1cc(CO)no1 + CCl (chloromethane) → COC(=O)c1cc(C(C)O)no1 + Cl (hydrogen chloride): ΔH -11.8 kcal/mol
  broken: C-H in COC(=O)c1cc(CO)no1 83.5, C-Cl in CCl (chloromethane) 83.6
  formed: C-C in COC(=O)c1cc(C(C)O)no1 75.9, H-Cl in Cl (hydrogen chloride) 103.0